Ladder of single atoms of S and Zn, Zn8S9, calculated

Start (Å):
S (0.03, 0.03, -0.07); Zn (0.02, 2.20, 0.16); S (-0.07, 4.41, 0.04); Zn (0.02, 6.54, 0.06); S (0.03, 8.73, -0.04); Zn (-0.11, 10.85, -0.12); S (-0.03, 13.14, 0.02); Zn (4.59, -0.04, 0.09); S (4.55, 2.20, 0.07); Zn (4.57, 4.31, -0.11); S (4.51, 6.60, -0.08); Zn (4.63, 8.80, -0.06); S (4.53, 10.90, -0.01); Zn (4.60, 13.25, 0.14); S (2.26, 2.42, 0.04); Zn (2.31, 6.98, 0.04); S (2.33, 11.18, 0.05)

Relaxed: Zn8S9
Energy released: 12.0 eV, ±2%